Bond strengths, calculated (isolated molecules, 298.15 K, ±2 kJ/mol)

**C=CC(Cc1ccc(C#N)cc1)=NO**

bond  radicals formed                                     bond dissociation enthalpy (kJ/mol)
C-C   C=CC(Cc1cc[c]cc1)=NO + [C]#N                        562
C-H   C=CC(Cc1c[c]c(C#N)cc1)=NO + hydrogen atom ([H])     479
C-H   C=CC(Cc1[c]cc(C#N)cc1)=NO + hydrogen atom ([H])     474
C-C   vinyl radical ([CH]=C) + N#Cc1ccc(C[C]=NO)cc1       465
C-H   [CH]=CC(Cc1ccc(C#N)cc1)=NO + hydrogen atom ([H])    465
C-H   C=[C]C(Cc1ccc(C#N)cc1)=NO + hydrogen atom ([H])     434
C-C   [CH2]C(C=C)=NO + N#Cc1cc[c]cc1                      388
C-H   C=CC([CH]c1ccc(C#N)cc1)=NO + hydrogen atom ([H])    358
O-H   C=CC(Cc1ccc(C#N)cc1)=N[O] + hydrogen atom ([H])     353
C-C   C=C[C]=NO + [CH2]c1ccc(C#N)cc1                      344
N-O   C=CC(=[N])Cc1ccc(C#N)cc1 + hydroxyl radical ([OH])  268

**C=CCC(=NO)C(F)(F)F**

bond  radicals formed                                bond dissociation enthalpy (kJ/mol)
C-F   C=CCC(=NO)[C](F)F + fluorine atom ([F])        487
C-H   [CH]=CCC(=NO)C(F)(F)F + hydrogen atom ([H])    467
C-H   C=[C]CC(=NO)C(F)(F)F + hydrogen atom ([H])     456
C-C   C=CC[C]=NO + F[C](F)F                          419
C-C   vinyl radical ([CH]=C) + [CH2]C(=NO)C(F)(F)F   367
C-C   allyl radical ([CH2]C=C) + ON=[C]C(F)(F)F      360
O-H   C=CCC(=N[O])C(F)(F)F + hydrogen atom ([H])     353
C-H   C=C[CH]C(=NO)C(F)(F)F + hydrogen atom ([H])    337
N-O   C=CCC(=[N])C(F)(F)F + hydroxyl radical ([OH])  270